**Conformers (calculated, isolated molecules, atoms numbered as in the SMILES, hydrogens last, machine-learned potential, ±0.1 kcal/mol)**

C=CO[C@@H](/C=C\[S@@](C)=O)c1ccco1:

conformer	shape	ΔE (kcal/mol)
1	C1-C2-O3-C4 0°; C2-O3-C4-C5 166°; O3-C4-C5-C6 -155°; C5-C6-S7-C8 -107°; O3-C4-C10-C11 135°	0.00
2	C1-C2-O3-C4 -1°; C2-O3-C4-C5 162°; O3-C4-C5-C6 -98°; C5-C6-S7-C8 98°; O3-C4-C10-C11 124°	2.10
3	C1-C2-O3-C4 -6°; C2-O3-C4-C5 83°; O3-C4-C5-C6 12°; C5-C6-S7-C8 85°; O3-C4-C10-C11 109°	2.16
4	C1-C2-O3-C4 1°; C2-O3-C4-C5 166°; O3-C4-C5-C6 -104°; C5-C6-S7-C8 97°; O3-C4-C10-C11 -42°	2.22

C=CO[C@@H](/C=C\[S@](C)=O)c1ccco1:

conformer	shape	ΔE (kcal/mol)
1	C1-C2-O3-C4 6°; C2-O3-C4-C5 82°; O3-C4-C5-C6 -134°; C5-C6-S7-C8 124°; O3-C4-C10-C11 118°	0.00
2	C1-C2-O3-C4 4°; C2-O3-C4-C5 162°; O3-C4-C5-C6 -142°; C5-C6-S7-C8 -110°; O3-C4-C10-C11 -23°	0.41
3	C1-C2-O3-C4 0°; C2-O3-C4-C5 166°; O3-C4-C5-C6 -152°; C5-C6-S7-C8 127°; O3-C4-C10-C11 138°	0.56
4	C1-C2-O3-C4 -172°; C2-O3-C4-C5 70°; O3-C4-C5-C6 -141°; C5-C6-S7-C8 -111°; O3-C4-C10-C11 -7°	1.54

C=CO[C@@H](/C=C/S)CC(=O)O:

conformer	shape	ΔE (kcal/mol)
1	C1-C2-O3-C4 -1°; C2-O3-C4-C5 160°; O3-C4-C5-C6 -133°; C5-C6-S7-H18 -1°; O3-C4-C8-C9 165°	0.00
2	C1-C2-O3-C4 -7°; C2-O3-C4-C5 80°; O3-C4-C5-C6 12°; C5-C6-S7-H18 157°; O3-C4-C8-C9 172°	0.02
3	C1-C2-O3-C4 -8°; C2-O3-C4-C5 82°; O3-C4-C5-C6 8°; C5-C6-S7-H18 -1°; O3-C4-C8-C9 68°	0.05
4	C1-C2-O3-C4 -1°; C2-O3-C4-C5 77°; O3-C4-C5-C6 -135°; C5-C6-S7-H18 -157°; O3-C4-C8-C9 67°	0.26
5	C1-C2-O3-C4 -1°; C2-O3-C4-C5 78°; O3-C4-C5-C6 -131°; C5-C6-S7-H18 1°; O3-C4-C8-C9 57°	0.41

C=CO[C@@H](/C=C/S)Cc1ccccc1:

conformer	shape	ΔE (kcal/mol)
1	C1-C2-O3-C4 0°; C2-O3-C4-C5 73°; O3-C4-C5-C6 -149°; C5-C6-S7-H21 -161°; O3-C4-C8-C9 172°	0.00
2	C1-C2-O3-C4 -7°; C2-O3-C4-C5 80°; O3-C4-C5-C6 9°; C5-C6-S7-H21 -2°; O3-C4-C8-C9 176°	0.00
3	C1-C2-O3-C4 -1°; C2-O3-C4-C5 158°; O3-C4-C5-C6 -133°; C5-C6-S7-H21 -1°; O3-C4-C8-C9 171°	0.31
4	C1-C2-O3-C4 -1°; C2-O3-C4-C5 75°; O3-C4-C5-C6 -135°; C5-C6-S7-H21 2°; O3-C4-C8-C9 -69°	0.35
5	C1-C2-O3-C4 -9°; C2-O3-C4-C5 83°; O3-C4-C5-C6 7°; C5-C6-S7-H21 -2°; O3-C4-C8-C9 67°	0.37

C=CO[C@@H](/C=C\S)Cc1ccccc1:

conformer	shape	ΔE (kcal/mol)
1	C1-C2-O3-C4 0°; C2-O3-C4-C5 75°; O3-C4-C5-C6 -141°; C5-C6-S7-H21 -29°; O3-C4-C8-C9 170°	0.00
2	C1-C2-O3-C4 1°; C2-O3-C4-C5 73°; O3-C4-C5-C6 -143°; C5-C6-S7-H21 160°; O3-C4-C8-C9 -68°	1.13
3	C1-C2-O3-C4 -1°; C2-O3-C4-C5 157°; O3-C4-C5-C6 -141°; C5-C6-S7-H21 -25°; O3-C4-C8-C9 171°	1.24
4	C1-C2-O3-C4 -1°; C2-O3-C4-C5 157°; O3-C4-C5-C6 -142°; C5-C6-S7-H21 152°; O3-C4-C8-C9 173°	1.33
5	C1-C2-O3-C4 -1°; C2-O3-C4-C5 71°; O3-C4-C5-C6 43°; C5-C6-S7-H21 -8°; O3-C4-C8-C9 174°	1.86

C=CO[C@@H](/C=C/SC)COC:

conformer	shape	ΔE (kcal/mol)
1	C1-C2-O3-C4 -7°; C2-O3-C4-C5 81°; O3-C4-C5-C6 7°; C5-C6-S7-C8 148°; O3-C4-C9-O10 177°	0.00
2	C1-C2-O3-C4 -9°; C2-O3-C4-C5 84°; O3-C4-C5-C6 5°; C5-C6-S7-C8 -152°; O3-C4-C9-O10 72°	0.39
3	C1-C2-O3-C4 -169°; C2-O3-C4-C5 78°; O3-C4-C5-C6 11°; C5-C6-S7-C8 153°; O3-C4-C9-O10 72°	0.85
4	C1-C2-O3-C4 2°; C2-O3-C4-C5 156°; O3-C4-C5-C6 -5°; C5-C6-S7-C8 -177°; O3-C4-C9-O10 170°	0.88
5	C1-C2-O3-C4 -8°; C2-O3-C4-C5 81°; O3-C4-C5-C6 12°; C5-C6-S7-C8 150°; O3-C4-C9-O10 66°	1.12